Heats of reaction (calculated, isolated molecules, 298.15 K, ±2 to 5 kJ/mol)

reaction: type; reaction enthalpy (kJ/mol); Gibbs energy of reaction (kJ/mol)
- CC(Cl)OC(=O)c1cccc(C(C)C)c1 + Cl (hydrogen chloride) = CCOC(=O)c1cccc(C(C)C)c1 + ClCl (chlorine): reverse of the chlorination of a saturated carbon; 128.0; 123.5
- CCOC(=O)c1cc(C(C)C)ccc1Cl + Cl (hydrogen chloride) = CCOC(=O)c1cccc(C(C)C)c1 + ClCl (chlorine): reverse of the chlorination of the aromatic ring; 101.6; 99.7
- CCc1ccccc1 (ethylbenzene) + NC(=O)c1cccc(C=O)c1 = NC(=O)c1cccc(C(=O)Cc2ccccc2)c1 + C (methane): reverse of the exchange of groups with methane; -37.4; -22.5
- NC(=O)c1cccc(C(=O)Cc2ccccc2)c1Cl + Cl (hydrogen chloride) = NC(=O)c1cccc(C(=O)Cc2ccccc2)c1 + ClCl (chlorine): reverse of the chlorination of the aromatic ring; 90.8; 90.1
- N=C(Cc1ccc(F)c(Cl)c1)c1ccc(Cl)cc1 + Cl (hydrogen chloride) = N=C(Cc1ccc(F)cc1)c1ccc(Cl)cc1 + ClCl (chlorine): reverse of the chlorination of the aromatic ring; 107.6; 103.3
- Cc1ccc(Cl)cc1 + N=CCc1ccc(F)cc1 = N=C(Cc1ccc(F)cc1)c1ccc(Cl)cc1 + C (methane): reverse of the exchange of groups with methane; -38.1; -21.0
- CC#N (acetonitrile) + CC1C=CCC1 = N#CCC1C=CCC1 + C (methane): reverse of the exchange of groups with methane; -10.1; -4.6
- N#CCC1CCCC1 (cyanomethylcyclopentane) = N#CCC1C=CCC1 + [H][H] (hydrogen): reverse of the hydrogenation of the C=C bond; 112.7; 78.3
- OCCC(O)C(O)CCC1CC=CCC1 = C=CCCC(O)C(O)CCO + C=CC=C (1,3-butadiene): reverse of the Diels-Alder reaction with 1,3-butadiene; 161.0; 96.8
- OCCCCC(O)C(O)CCO = C=CCCC(O)C(O)CCO + O (water): reverse of the addition of water to the C=C bond; 25.1; -21.9
- NC(=S)NOCCl + Cl (hydrogen chloride) = CONC(N)=S + ClCl (chlorine): reverse of the chlorination of a saturated carbon; 125.9; 123.5
- CCNC(=O)CS(C)(=O)=O + CO (methanol) = CS(=O)(=O)CC(=O)NCCO + C (methane): reverse of the exchange of groups with methane; -35.6; -21.5
- C=CNC(=O)CS(C)(=O)=O + O (water) = CS(=O)(=O)CC(=O)NCCO: reverse of the loss of water; -37.3; 14.4
- CC(C)(C)c1ccc([N+](=O)[O-])c(OCS(C)(=O)=O)c1 + O (water) = CC(C)(C)c1cccc(OCS(C)(=O)=O)c1 + O[N+](=O)[O-] (nitric acid): reverse of the nitration of the aromatic ring with nitric acid; 109.6; 103.3
- CC(C)(C)c1cccc(OC(Cl)S(C)(=O)=O)c1 + Cl (hydrogen chloride) = CC(C)(C)c1cccc(OCS(C)(=O)=O)c1 + ClCl (chlorine): reverse of the chlorination of a saturated carbon; 113.0; 109.9
- ClC1CCCC(Cl)(Cc2ccccc2)O1 + Cl (hydrogen chloride) = ClC1CCCC(Cc2ccccc2)O1 + ClCl (chlorine): reverse of the chlorination of a saturated carbon; 134.6; 130.9
- ClC1(Cl)CCCC(Cc2ccccc2)O1 + Cl (hydrogen chloride) = ClC1CCCC(Cc2ccccc2)O1 + ClCl (chlorine): reverse of the chlorination of a saturated carbon; 119.7; 116.2
- CN(C)C#CC1NC(C(=O)OCNNCN)C(C(=O)O)C(Cl)S1 + Cl (hydrogen chloride) = CN(C)C#CC1NC(C(=O)OCNNCN)C(C(=O)O)CS1 + ClCl (chlorine): reverse of the chlorination of a saturated carbon; 111.8; 113.9
- CN(C)C#CC1NC(C(=O)OCNNCN)CCS1 + O=C=O (carbon dioxide) = CN(C)C#CC1NC(C(=O)OCNNCN)C(C(=O)O)CS1: reverse of the loss of carbon dioxide; 1.6; 52.4
- NC(=O)c1cc2c(Cl)ccc(C(N)=O)c2[nH]1 + Cl (hydrogen chloride) = NC(=O)c1cc2cccc(C(N)=O)c2[nH]1 + ClCl (chlorine): reverse of the chlorination of the aromatic ring; 126.0; 124.8
- NC(=O)c1cc2ccc([N+](=O)[O-])c(C(N)=O)c2[nH]1 + O (water) = NC(=O)c1cc2cccc(C(N)=O)c2[nH]1 + O[N+](=O)[O-] (nitric acid): reverse of the nitration of the aromatic ring with nitric acid; 101.7; 95.2